**Molecules in contact, computed (gas phase, best geometry found, against the relaxed molecules far apart, from a machine-learned potential, ±0.1 kcal/mol)**

{"pair": "N=C=NCC=O with CCO (ethanol)", "energy_gained_on_contact_kcal_per_mol": 8.5, "closest_contact": "H···O 2.01 Å"}
{"pair": "CCC(=O)S with CNC(C)=O (N-methylacetamide)", "energy_gained_on_contact_kcal_per_mol": 6.5, "closest_contact": "O···H 2.42 Å"}
{"pair": "F (hydrogen fluoride) with CSSC (dimethyl disulfide)", "energy_gained_on_contact_kcal_per_mol": 6.6, "closest_contact": "H···S 2.20 Å"}